# Heats of reaction, computed (isolated molecules, 298.15 K, from a machine-learned potential, ±0.03 eV)

reaction: type | ΔH (eV)
NC(=O)c1cccc(C(=O)NC[N+](=O)[O-])c1 + chlorine (ClCl) -> NC(=O)c1cccc(C(=O)NC(Cl)[N+](=O)[O-])c1 + hydrogen chloride (Cl): chlorination of a saturated carbon | -1.026
NC(=O)c1cccc(C(=O)NC[N+](=O)[O-])c1 + methane (C) -> Cc1cccc(C(=O)NC[N+](=O)[O-])c1 + formamide (NC=O): exchange of groups with methane | 0.336
NC(=O)c1cccc(C(=O)NC[N+](=O)[O-])c1 + nitric acid (O[N+](=O)[O-]) -> NC(=O)c1ccc([N+](=O)[O-])c(C(=O)NC[N+](=O)[O-])c1 + water (O): nitration of the aromatic ring with nitric acid | -1.037
NC(=O)c1cccc(C(=O)NC[N+](=O)[O-])c1 + water (O) -> NC(=O)c1cccc(C(=O)O)c1 + NC[N+](=O)[O-]: hydrolysis of the C(=O)-N bond | 0.132
NC(=O)c1cccc(C(=O)NC[N+](=O)[O-])c1 + methane (C) -> Cc1cccc(C(N)=O)c1 + O=CNC[N+](=O)[O-]: exchange of groups with methane | 0.402
NC(=O)c1cccc(C(=O)NC[N+](=O)[O-])c1 + chlorine (ClCl) -> NC(=O)c1cccc(C(=O)NC[N+](=O)[O-])c1Cl + hydrogen chloride (Cl): chlorination of the aromatic ring | -0.975
NC(=O)c1cccc(C(=O)NC[N+](=O)[O-])c1 + nitric acid (O[N+](=O)[O-]) -> NC(=O)c1cccc(C(=O)NC[N+](=O)[O-])c1[N+](=O)[O-] + water (O): nitration of the aromatic ring with nitric acid | -0.910
NC(=O)c1cccc(C(=O)NC[N+](=O)[O-])c1 + chlorine (ClCl) -> NC(=O)c1cc(C(=O)NC[N+](=O)[O-])ccc1Cl + hydrogen chloride (Cl): chlorination of the aromatic ring | -1.167
COc1ccc([SiH3])cc1 + chlorine (ClCl) -> [SiH3]c1ccc(OCCl)cc1 + hydrogen chloride (Cl): chlorination of a saturated carbon | -1.298
COc1ccc([SiH3])cc1 + nitric acid (O[N+](=O)[O-]) -> COc1ccc([SiH3])cc1[N+](=O)[O-] + water (O): nitration of the aromatic ring with nitric acid | -1.068
COc1ccc([SiH3])cc1 + nitric acid (O[N+](=O)[O-]) -> COc1ccc([SiH3])c([N+](=O)[O-])c1 + water (O): nitration of the aromatic ring with nitric acid | -1.436
COc1ccc([SiH3])cc1 + chlorine (ClCl) -> COc1ccc([SiH3])c(Cl)c1 + hydrogen chloride (Cl): chlorination of the aromatic ring | -1.337
COc1ccc([SiH3])cc1 + chlorine (ClCl) -> COc1ccc([SiH3])cc1Cl + hydrogen chloride (Cl): chlorination of the aromatic ring | -1.200
Sc1nnc2c(n1)CCCC2 + chlorine (ClCl) -> Sc1nnc2c(n1)CCCC2Cl + hydrogen chloride (Cl): chlorination of a saturated carbon | -1.248
Sc1nnc2c(n1)CCCC2 + chlorine (ClCl) -> Sc1nnc2c(n1)C(Cl)CCC2 + hydrogen chloride (Cl): chlorination of a saturated carbon | -1.211
C#CCC1(Br)CC1(N)F + chlorine (ClCl) -> C#CC(Cl)C1(Br)CC1(N)F + hydrogen chloride (Cl): chlorination of a saturated carbon | -1.102
C#CCC1(Br)CC1(N)F + chlorine (ClCl) -> C#CCC1(Br)C(Cl)C1(N)F + hydrogen chloride (Cl): chlorination of a saturated carbon | -1.066
C#CCC1(Br)CC1(N)F -> C#CC=C1CC1(N)F + hydrogen bromide (Br): loss of hydrogen bromide | 1.029
C#CCC1(Br)CC1(N)F -> C#CCC1=CC1(N)F + hydrogen bromide (Br): loss of hydrogen bromide | 1.385
C#CCC1(Br)CC1(N)F + methane (C) -> propyne (C#CC) + CC1(Br)CC1(N)F: exchange of groups with methane | 0.029
C#CCC1(Br)CC1(N)F + ammonia (N) -> C#CCC1(N)CC1(N)F + hydrogen bromide (Br): exchange of bromine for amino | -0.048
C#CCC1(Br)CC1(N)F + hydrogen ([H][H]) -> C#CCC(Br)C(C)(N)F: opening of the three-membered ring with hydrogen | -1.916
C#CCC1(Br)CC1(N)F + hydrogen ([H][H]) -> C#CCC(Br)CC(N)F: opening of the three-membered ring with hydrogen | -1.859
O=C(O)CC=CO[N+](=O)[O-] + methanol (CO) -> COC(=O)CC=CO[N+](=O)[O-] + water (O): esterification with methanol | -0.220
O=C(O)CC=CO[N+](=O)[O-] + hydrogen bromide (Br) -> O=C(O)CC(Br)CO[N+](=O)[O-]: addition of hydrogen bromide to the C=C bond | -0.772
O=C(O)CC=CO[N+](=O)[O-] + chlorine (ClCl) -> O=C(O)C(Cl)C=CO[N+](=O)[O-] + hydrogen chloride (Cl): chlorination of a saturated carbon | -1.023
O=C(O)CC=CO[N+](=O)[O-] + hydrogen bromide (Br) -> O=C(O)CCC(Br)O[N+](=O)[O-]: addition of hydrogen bromide to the C=C bond | -0.808
O=C(O)CC=CO[N+](=O)[O-] + hydrogen chloride (Cl) -> O=C(O)CC(Cl)CO[N+](=O)[O-]: addition of hydrogen chloride to the C=C bond | -0.684
O=C(O)CC=CO[N+](=O)[O-] + 1,3-butadiene (C=CC=C) -> O=C(O)CC1CC=CCC1O[N+](=O)[O-]: Diels-Alder reaction with 1,3-butadiene | -1.926
O=C(O)CC=CO[N+](=O)[O-] + hydrogen chloride (Cl) -> O=C(O)CCC(Cl)O[N+](=O)[O-]: addition of hydrogen chloride to the C=C bond | -0.756
O=C(O)CC=CO[N+](=O)[O-] + methane (C) -> CCC=CO[N+](=O)[O-] + formic acid (O=CO): exchange of groups with methane | 0.400
O=C(O)c1cc2cccc(F)c2[nH]1 + methanol (CO) -> COC(=O)c1cc2cccc(F)c2[nH]1 + water (O): esterification with methanol | -0.221
O=C(O)c1cc2cccc(F)c2[nH]1 + chlorine (ClCl) -> O=C(O)c1cc2c(Cl)ccc(F)c2[nH]1 + hydrogen chloride (Cl): chlorination of the aromatic ring | -1.206
O=C(O)c1cc2cccc(F)c2[nH]1 + methane (C) -> Cc1cc2cccc(F)c2[nH]1 + formic acid (O=CO): exchange of groups with methane | 0.426
O=C(O)c1cc2cccc(F)c2[nH]1 + nitric acid (O[N+](=O)[O-]) -> O=C(O)c1cc2c([N+](=O)[O-])ccc(F)c2[nH]1 + water (O): nitration of the aromatic ring with nitric acid | -1.292
O=C(O)c1cc2cccc(F)c2[nH]1 + chlorine (ClCl) -> O=C(O)c1[nH]c2c(F)cccc2c1Cl + hydrogen chloride (Cl): chlorination of the aromatic ring | -1.098
O=C(O)c1cc2cccc(F)c2[nH]1 + methylamine (CN) -> CNC(=O)c1cc2cccc(F)c2[nH]1 + water (O): condensation of the acid with methylamine | -0.318
O=C(O)c1cc2cccc(F)c2[nH]1 + nitric acid (O[N+](=O)[O-]) -> O=C(O)c1[nH]c2c(F)cccc2c1[N+](=O)[O-] + water (O): nitration of the aromatic ring with nitric acid | -1.192
O=C(O)c1cc2cccc(F)c2[nH]1 -> Fc1cccc2cc[nH]c12 + carbon dioxide (O=C=O): loss of carbon dioxide | -0.099